# Enthalpies of isomers, computed (isolated molecules, 298.15 K, ±0.013 eV)

## C14H16N4O2S

isomer,enthalpy above the lowest of these (eV)
Cc1cc2c(cc1[C@@H](C)c1nnsn1)O[C@H](C(N)=O)CC2,0.000
Cc1cc2c(cc1[C@@H](C)c1nnsn1)O[C@@H](C(N)=O)CC2,0.003

## C14H24F3N3O3

isomer,enthalpy above the lowest of these (eV)
C[C@@H]1C[C@H]2CC[C@@](CN[C@@H]3NCCCO3)(OC(F)(F)F)N[C@H]2O1,0.000
C[C@@H]1C[C@@H]2CC[C@](CN[C@H]3NCCCO3)(OC(F)(F)F)N[C@H]2O1,0.015
C[C@@H]1C[C@@H]2CC[C@](CN[C@@H]3NCCCO3)(OC(F)(F)F)N[C@H]2O1,0.086
C[C@@H]1C[C@@H]2CC[C@@](CN[C@@H]3NCCCO3)(OC(F)(F)F)N[C@H]2O1,0.267

## C9H16O2

isomer,enthalpy above the lowest of these (eV)
COC[C@@H](C=O)/C=C/C(C)C,0.000
COC[C@@H](C=O)/C=C\C(C)C,0.040